# Conformers (calculated, isolated molecules, atoms numbered as in the SMILES, hydrogens last, ±0.1 kcal/mol)

## OCCN1CCC[C@H]2[C@@H](NO)CCCC[C@@H]21

conformer: shape | ΔE (kcal/mol)
- 1: H17-O1-C2-C3 -41°; O1-C2-C3-N4 55°; C2-C3-N4-C5 84°; C8-C9-N10-O11 -159°; C9-N10-O11-H31 -129°; hydrogen bond O1-H···N4 2.22 Å | 0.00
- 2: H17-O1-C2-C3 -36°; O1-C2-C3-N4 51°; C2-C3-N4-C5 80°; C8-C9-N10-O11 54°; C9-N10-O11-H31 126°; hydrogen bond O1-H···N4 2.14 Å | 0.32
- 3: H17-O1-C2-C3 -37°; O1-C2-C3-N4 52°; C2-C3-N4-C5 82°; C8-C9-N10-O11 -92°; C9-N10-O11-H31 124°; hydrogen bond O1-H···N4 2.16 Å | 0.86
- 4: H17-O1-C2-C3 37°; O1-C2-C3-N4 -52°; C2-C3-N4-C5 151°; C8-C9-N10-O11 93°; C9-N10-O11-H31 -135°; hydrogen bond O1-H···N4 2.16 Å | 2.80
- 5: H17-O1-C2-C3 -43°; O1-C2-C3-N4 56°; C2-C3-N4-C5 89°; C8-C9-N10-O11 73°; C9-N10-O11-H31 121°; C3 on N4 equatorial; C9 on C8 equatorial; C15 on C16 equatorial; hydrogen bond O1-H···N4 2.23 Å | 3.26

## C=CCOC/C=C\N

- 1: C1-C2-C3-O4 2°; C2-C3-O4-C5 179°; C3-O4-C5-C6 -67°; O4-C5-C6-C7 -43°; C6-C7-N8-H18 158°; hydrogen bond N8-H···O4 2.14 Å | 0.00
- 2: C1-C2-C3-O4 125°; C2-C3-O4-C5 -67°; C3-O4-C5-C6 -64°; O4-C5-C6-C7 -49°; C6-C7-N8-H18 160°; hydrogen bond N8-H···O4 2.17 Å | 0.13
- 3: C1-C2-C3-O4 2°; C2-C3-O4-C5 179°; C3-O4-C5-C6 -178°; O4-C5-C6-C7 51°; C6-C7-N8-H18 -28°; hydrogen bond N8-H···O4 2.17 Å | 0.73
- 4: C1-C2-C3-O4 -124°; C2-C3-O4-C5 70°; C3-O4-C5-C6 176°; O4-C5-C6-C7 48°; C6-C7-N8-H18 -158°; hydrogen bond N8-H···O4 2.14 Å | 1.32
- 5: C1-C2-C3-O4 124°; C2-C3-O4-C5 176°; C3-O4-C5-C6 -180°; O4-C5-C6-C7 50°; C6-C7-N8-H18 -28°; hydrogen bond N8-H···O4 2.15 Å | 1.36

## CCS(=O)(=O)c1c(OC(F)(F)F)cncc1B(O)OCCO

- 1: C1-C2-S3-O4 175°; C2-S3-C6-C7 67°; C6-C7-O8-C9 117°; C7-O8-C9-F10 75°; C15-C16-B17-O18 81°; hydrogen bond O18-H···O22 2.07 Å; hydrogen bond O22-H···O5 1.99 Å | 0.00
- 2: C1-C2-S3-O4 -55°; C2-S3-C6-C7 70°; C6-C7-O8-C9 119°; C7-O8-C9-F10 77°; C15-C16-B17-O18 75°; hydrogen bond O22-H···O4 1.98 Å | 0.89
- 3: C1-C2-S3-O4 -180°; C2-S3-C6-C7 65°; C6-C7-O8-C9 160°; C7-O8-C9-F10 72°; C15-C16-B17-O18 83°; hydrogen bond O22-H···O19 2.28 Å | 3.41
- 4: C1-C2-S3-O4 -179°; C2-S3-C6-C7 75°; C6-C7-O8-C9 -172°; C7-O8-C9-F10 176°; C15-C16-B17-O18 84°; hydrogen bond O22-H···O4 2.19 Å | 5.63
- 5: C1-C2-S3-O4 -66°; C2-S3-C6-C7 69°; C6-C7-O8-C9 117°; C7-O8-C9-F10 -164°; C15-C16-B17-O18 -83° | 5.82

## CCc1cc(NC(C)=O)ccc1[N+](=O)[O-]

- 1: C1-C2-C3-C4 86°; C4-C5-N6-C7 -4°; C5-N6-C7-C8 -176°; C11-C12-N13-O14 -150° | 0.00
- 2: C1-C2-C3-C4 87°; C4-C5-N6-C7 -177°; C5-N6-C7-C8 176°; C11-C12-N13-O14 29° | 0.20
- 3: C1-C2-C3-C4 107°; C4-C5-N6-C7 -4°; C5-N6-C7-C8 -177°; C11-C12-N13-O14 152° | 0.44
- 4: C1-C2-C3-C4 -109°; C4-C5-N6-C7 179°; C5-N6-C7-C8 179°; C11-C12-N13-O14 29° | 0.53
- 5: C1-C2-C3-C4 12°; C4-C5-N6-C7 0°; C5-N6-C7-C8 -178°; C11-C12-N13-O14 -28° | 0.90